Geometry, computed (isolated molecules, Å, at the energy minimum)

C[C@H](Cc1ccc(N)cc1)OC(=O)C[SiH3], C11H17NO2Si

32
C[C@H](Cc1ccc(N)cc1)OC(=O)C[SiH3] C11H17NO2Si
H -1.91 1.64 -4.14
H 0.35 0.43 1.01
C -1.80 0.24 0.94
H -0.77 3.67 -4.81
O -0.29 -1.39 1.74
H -0.40 -1.24 5.04
C 0.03 2.32 -3.53
C -0.08 0.21 -1.66
H 1.87 -3.33 3.11
H 0.79 -3.15 5.89
H -0.93 -1.59 -0.87
C -0.14 -0.88 -0.62
C -0.41 -0.32 0.77
C -1.14 0.45 -2.54
C 1.03 1.05 -1.73
N 0.12 3.32 -4.50
H 0.09 -3.43 3.03
Si 0.83 -2.04 4.92
C -1.08 1.49 -3.46
H 1.98 2.71 -2.70
H 0.73 4.08 -4.25
H 2.00 -1.19 5.19
H 1.87 0.88 -1.06
H -2.01 -0.18 -2.50
C 0.94 -2.76 3.18
H -1.94 0.63 1.95
H -2.55 -0.53 0.76
C 1.10 2.08 -2.65
H -1.96 1.05 0.23
C 0.96 -1.69 2.14
O 1.95 -1.13 1.74
H 0.80 -1.41 -0.60

Rotational constants (GHz): 1.683, 0.188, 0.180

CC(C)(C)[C@H]1C(=O)NC(=O)[C@H]1c1ccc(Cl)cc1, C14H16ClNO2

34
CC(C)(C)[C@H]1C(=O)NC(=O)[C@H]1c1ccc(Cl)cc1 C14H16ClNO2
H 0.12 0.78 2.14
H 0.32 2.76 -2.30
C -0.22 1.48 0.08
C 0.51 -1.71 1.74
Cl -0.16 -5.42 0.45
C -0.43 -0.95 1.05
O -1.90 2.10 -1.61
C 1.18 2.50 -1.70
H 1.33 -3.67 2.10
H -3.49 1.68 0.42
H 1.40 3.34 -1.04
C -1.60 1.71 -0.52
H -0.24 0.22 -2.41
C 0.95 1.22 -0.89
O -2.53 0.68 2.67
H 1.50 0.04 -2.60
C 0.60 -3.09 1.56
C -1.22 -2.98 -0.01
H 2.12 -0.00 0.48
C -0.51 0.54 1.28
N -2.51 1.45 0.50
H 2.42 1.74 0.62
C 0.69 0.07 -1.87
H 3.06 0.84 -0.75
H -1.90 -3.49 -0.69
C 2.21 0.93 -0.08
C -1.95 0.89 1.63
C -1.30 -1.61 0.18
H 0.66 -0.89 -1.37
C -0.27 -3.71 0.68
H 2.04 2.37 -2.36
H -2.05 -1.06 -0.37
H 1.18 -1.22 2.44
H 0.01 2.45 0.55

Rotational constants (GHz): 0.609, 0.247, 0.215

CC(C)(C)[C@H]1C(=O)NC(=O)[C@@H]1c1ccc(Cl)cc1, C14H16ClNO2

34
CC(C)(C)[C@H]1C(=O)NC(=O)[C@@H]1c1ccc(Cl)cc1 C14H16ClNO2
H -3.11 -0.13 1.64
H -2.10 2.15 2.16
C 3.57 -0.44 -2.23
C 2.46 -0.23 -0.12
C -2.91 0.04 0.58
N -0.12 -1.49 2.46
H -2.78 -0.93 0.09
H -3.79 0.51 0.15
O -0.95 0.45 3.35
C -0.56 -0.18 2.40
C 0.30 -2.03 1.26
C -0.42 0.28 0.95
C 2.43 -0.99 -2.79
H -0.09 -2.01 3.33
O 0.73 -3.14 1.11
H 4.50 0.36 -0.47
H 0.37 1.04 0.95
H -2.35 1.76 -1.50
H -2.82 2.76 0.67
H 2.43 -1.28 -3.83
C 0.07 -0.97 0.19
H -1.09 2.95 0.95
H -1.38 0.31 -1.68
C -1.94 2.28 1.09
H 2.49 0.06 0.92
C -1.70 0.95 0.39
Cl 4.99 -0.22 -3.20
C 1.30 -0.77 -0.66
H -0.60 1.84 -1.27
C -1.49 1.22 -1.10
H 0.41 -1.59 -2.44
C 1.30 -1.15 -2.00
C 3.60 -0.06 -0.89
H -0.73 -1.36 -0.44

Rotational constants (GHz): 0.701, 0.209, 0.188